Computed conformers of Cc1ccc2nc(CN)[nH]c2c1 (gas phase, atoms numbered as in the SMILES, hydrogens last, from a machine-learned potential, ±0.1 kcal/mol):

conformer,shape,relative energy (kcal/mol)
1,N6-C7-C8-N9 155°; C7-C8-N9-H20 165°,0.00
2,N6-C7-C8-N9 -3°; C7-C8-N9-H20 -58°,1.75
3,N6-C7-C8-N9 65°; C7-C8-N9-H20 -57°,2.67